# Bonds broken and formed (calculated, gas phase, 298.15 K, bond dissociation enthalpies in kcal/mol, ±0.6 kcal/mol)

NC(C=O)NC(=O)c1ccccc1 + hydrogen bromide, Br → NC(Br)NC(=O)c1ccccc1 + formaldehyde, C=O; broken C-C in NC(C=O)NC(=O)c1ccccc1 78.6, Br-H in hydrogen bromide, Br 87.2; formed C-Br in NC(Br)NC(=O)c1ccccc1 65.7, C-H in formaldehyde, C=O 88.1; ΔH 165.8 - 153.8 = 12.0 kcal/mol